# Electron affinities of radicals, computed (gas phase, 298.15 K, ±1.9 kJ/mol)

{"radical": "[CH2]C(=O)C=CCF", "anion": "[CH2-]C(=O)C=CCF", "electron_affinity_kj_per_mol": 212}
{"radical": "[O]CCc1ccsc1", "anion": "[O-]CCc1ccsc1", "electron_affinity_kj_per_mol": 205}
{"radical": "[NH]C(=O)C1(NO)CC1O", "anion": "[NH-]C(=O)C1(NO)CC1O", "electron_affinity_kj_per_mol": 334}
{"radical": "NC(=O)C1([N]O)CC1O", "anion": "NC(=O)C1([N-]O)CC1O", "electron_affinity_kj_per_mol": 144}
{"radical": "[NH]C1COC(Cl)C1", "anion": "[NH-]C1COC(Cl)C1", "electron_affinity_kj_per_mol": 134}